Bond dissociation enthalpies (computed, gas phase, 298.15 K, machine-learned potential, ±1.9 kJ/mol):

**NNC1CCCCC1**

bond	radicals formed	bond dissociation enthalpy (kJ/mol)
C-H	NNC1[CH]CCCC1 + hydrogen atom, [H]	418
C-H	NNC1CC[CH]CC1 + hydrogen atom, [H]	415
C-H	NNC1C[CH]CCC1 + hydrogen atom, [H]	414
C-H	NN[C]1CCCCC1 + hydrogen atom, [H]	384
N-H	[NH]NC1CCCCC1 + hydrogen atom, [H]	340
N-H	N[N]C1CCCCC1 + hydrogen atom, [H]	334
C-N	[NH]N + [CH]1CCCCC1	284
N-N	amino radical, [NH2] + [NH]C1CCCCC1	272

**O=C1CCCCC1Br**

bond	radicals formed	bond dissociation enthalpy (kJ/mol)
C-H	O=C1CC[CH]CC1Br + hydrogen atom, [H]	418
C-H	O=C1C[CH]CCC1Br + hydrogen atom, [H]	413
C-H	O=C1CCC[CH]C1Br + hydrogen atom, [H]	398
C-H	O=C1[CH]CCCC1Br + hydrogen atom, [H]	385
C-H	O=C1CCCC[C]1Br + hydrogen atom, [H]	374
C-Br	O=C1[CH]CCCC1 + bromine atom, [Br]	258

**CC(=O)OC1=CCCS1(=O)=O**

bond	radicals formed	bond dissociation enthalpy (kJ/mol)
C-H	CC(=O)OC1=[C]CCS1(=O)=O + hydrogen atom, [H]	473
C-O	CC([O])=O + O=S1(=O)[C]=CCC1	420
C-H	CC(=O)OC1=CC[CH]S1(=O)=O + hydrogen atom, [H]	415
C-H	[CH2]C(=O)OC1=CCCS1(=O)=O + hydrogen atom, [H]	412
C-C	methyl radical, [CH3] + O=[C]OC1=CCCS1(=O)=O	401
C-H	CC(=O)OC1=C[CH]CS1(=O)=O + hydrogen atom, [H]	358
C-O	acetyl radical, C[C]=O + [O]C1=CCCS1(=O)=O	306